## Conformers (calculated, isolated molecules, atoms numbered as in the SMILES, hydrogens last, ±0.1 kcal/mol)

### CS(=O)(=O)[C@](O)(C#N)CC(F)(F)F

conformer: shape | relative energy (kcal/mol)
- 1: C1-S2-C5-O6 66°; S2-C5-O6-H17 55°; S2-C5-C9-C10 -168°; C5-C9-C10-F11 72° | 0.00
- 2: C1-S2-C5-O6 148°; S2-C5-O6-H17 -37°; S2-C5-C9-C10 83°; C5-C9-C10-F11 -52°; hydrogen bond O6-H···O4 2.01 Å | 1.23
- 3: C1-S2-C5-O6 54°; S2-C5-O6-H17 162°; S2-C5-C9-C10 177°; C5-C9-C10-F11 172° | 1.25
- 4: C1-S2-C5-O6 157°; S2-C5-O6-H17 -45°; S2-C5-C9-C10 -174°; C5-C9-C10-F11 69°; hydrogen bond O6-H···O3 2.17 Å | 1.68
- 5: C1-S2-C5-O6 -62°; S2-C5-O6-H17 -58°; S2-C5-C9-C10 176°; C5-C9-C10-F11 -59° | 2.86

### CS(=O)(=O)[C@](O)(C#N)C[C@H]1CO1

- 1: C1-S2-C5-O6 61°; S2-C5-O6-H16 89°; S2-C5-C9-C10 -65°; C5-C9-C10-C11 -125°; hydrogen bond O6-H···O12 1.88 Å | 0.00
- 2: C1-S2-C5-O6 156°; S2-C5-O6-H16 -40°; S2-C5-C9-C10 83°; C5-C9-C10-C11 -143°; hydrogen bond O6-H···O3 2.08 Å | 1.35
- 3: C1-S2-C5-O6 66°; S2-C5-O6-H16 53°; S2-C5-C9-C10 75°; C5-C9-C10-C11 87°; hydrogen bond O6-H···O4 2.28 Å | 2.26
- 4: C1-S2-C5-O6 67°; S2-C5-O6-H16 50°; S2-C5-C9-C10 179°; C5-C9-C10-C11 93°; hydrogen bond O6-H···O3 2.26 Å | 2.41
- 5: C1-S2-C5-O6 69°; S2-C5-O6-H16 46°; S2-C5-C9-C10 -176°; C5-C9-C10-C11 -150°; hydrogen bond O6-H···O4 2.21 Å | 2.44

### CS(=O)(=O)[C@](O)(C#N)C[C@@H]1CO1

- 1: C1-S2-C5-O6 53°; S2-C5-O6-H16 142°; S2-C5-C9-C10 180°; C5-C9-C10-C11 130°; hydrogen bond O6-H···O12 1.91 Å | 0.00
- 2: C1-S2-C5-O6 67°; S2-C5-O6-H16 50°; S2-C5-C9-C10 -180°; C5-C9-C10-C11 -96°; hydrogen bond O6-H···O3 2.27 Å | 1.77
- 3: C1-S2-C5-O6 72°; S2-C5-O6-H16 49°; S2-C5-C9-C10 -62°; C5-C9-C10-C11 -85°; hydrogen bond O6-H···O3 2.24 Å | 2.62
- 4: C1-S2-C5-O6 154°; S2-C5-O6-H16 -45°; S2-C5-C9-C10 52°; C5-C9-C10-C11 130°; hydrogen bond O6-H···O3 2.16 Å | 2.70

### CS(=O)(=O)[C@](O)(C#N)CN

- 1: C1-S2-C5-O6 54°; S2-C5-O6-H14 93°; S2-C5-C9-N10 -84°; C5-C9-N10-H17 -154°; hydrogen bond O6-H···N10 1.93 Å | 0.00
- 2: C1-S2-C5-O6 55°; S2-C5-O6-H14 147°; S2-C5-C9-N10 -164°; C5-C9-N10-H17 154°; hydrogen bond O6-H···N10 2.03 Å | 2.57
- 3: C1-S2-C5-O6 156°; S2-C5-O6-H14 -41°; S2-C5-C9-N10 68°; C5-C9-N10-H17 88°; hydrogen bond O6-H···O3 2.12 Å | 3.08
- 4: C1-S2-C5-O6 69°; S2-C5-O6-H14 49°; S2-C5-C9-N10 75°; C5-C9-N10-H17 -58°; hydrogen bond O6-H···O3 2.24 Å | 3.45
- 5: C1-S2-C5-O6 69°; S2-C5-O6-H14 47°; S2-C5-C9-N10 -178°; C5-C9-N10-H17 52°; hydrogen bond O6-H···O4 2.23 Å | 3.72

### CS(=O)(=O)C[C@](O)(C#N)B(O)O

- 1: C1-S2-C5-C6 -175°; S2-C5-C6-O7 -59°; C5-C6-O7-H18 25°; C5-C6-B10-O11 -134°; C6-B10-O11-H19 3°; hydrogen bond O7-H···O4 1.96 Å; hydrogen bond O11-H···O7 2.23 Å | 0.00
- 2: C1-S2-C5-C6 85°; S2-C5-C6-O7 -67°; C5-C6-O7-H18 143°; C5-C6-B10-O11 50°; C6-B10-O11-H19 -179°; hydrogen bond O7-H···O12 2.12 Å | 0.57
- 3: C1-S2-C5-C6 -59°; S2-C5-C6-O7 -155°; C5-C6-O7-H18 -62°; C5-C6-B10-O11 94°; C6-B10-O11-H19 -177° | 2.79
- 4: C1-S2-C5-C6 -143°; S2-C5-C6-O7 -67°; C5-C6-O7-H18 135°; C5-C6-B10-O11 -140°; C6-B10-O11-H19 179°; hydrogen bond O7-H···O11 2.14 Å | 3.60
- 5: C1-S2-C5-C6 58°; S2-C5-C6-O7 -79°; C5-C6-O7-H18 -67°; C5-C6-B10-O11 -103°; C6-B10-O11-H19 178° | 4.53

### CS(=O)(=O)C[C@](O)(C#N)CCl

- 1: C1-S2-C5-C6 87°; S2-C5-C6-O7 61°; C5-C6-O7-H17 -51°; C5-C6-C10-Cl11 62°; hydrogen bond O7-H···O4 1.88 Å | 0.00
- 2: C1-S2-C5-C6 86°; S2-C5-C6-O7 60°; C5-C6-O7-H17 -49°; C5-C6-C10-Cl11 -57°; hydrogen bond O7-H···O4 1.88 Å | 1.18
- 3: C1-S2-C5-C6 75°; S2-C5-C6-O7 -55°; C5-C6-O7-H17 173°; C5-C6-C10-Cl11 -177° | 2.60
- 4: C1-S2-C5-C6 -84°; S2-C5-C6-O7 173°; C5-C6-O7-H17 170°; C5-C6-C10-Cl11 -172° | 2.80
- 5: C1-S2-C5-C6 163°; S2-C5-C6-O7 -64°; C5-C6-O7-H17 46°; C5-C6-C10-Cl11 59°; hydrogen bond O7-H···O3 1.90 Å | 2.87